Molecules relaxed and distorted: calculated positions (Å); atoms in the order of the SMILES, hydrogens last

COC(=O)CBc1ccc(N)cc1:

Relaxed:
| atom | x (Å) | y (Å) | z (Å) |
| --- | --- | --- | --- |
| C1 | -1.586 | 1.140 | -3.596 |
| O2 | -0.880 | 1.847 | -2.572 |
| C3 | -1.415 | 1.726 | -1.341 |
| O4 | -2.406 | 1.076 | -1.119 |
| C5 | -0.589 | 2.459 | -0.326 |
| B6 | 0.755 | 1.656 | -0.042 |
| C7 | 0.771 | 0.304 | 0.666 |
| C8 | -0.392 | -0.338 | 1.137 |
| C9 | -0.338 | -1.562 | 1.775 |
| C10 | 0.892 | -2.203 | 1.971 |
| N11 | 0.952 | -3.403 | 2.654 |
| C12 | 2.064 | -1.586 | 1.515 |
| C13 | 1.993 | -0.362 | 0.879 |
| H14 | -2.599 | 1.521 | -3.689 |
| H15 | -1.025 | 1.313 | -4.508 |
| H16 | -1.626 | 0.079 | -3.364 |
| H17 | -1.191 | 2.539 | 0.578 |
| H18 | -0.372 | 3.454 | -0.708 |
| H19 | 1.797 | 2.122 | -0.398 |
| H20 | -1.357 | 0.126 | 0.982 |
| H21 | -1.245 | -2.035 | 2.128 |
| H22 | 1.773 | -3.961 | 2.496 |
| H23 | 0.103 | -3.941 | 2.679 |
| H24 | 3.018 | -2.074 | 1.670 |
| H25 | 2.906 | 0.103 | 0.529 |

1.874 eV higher:
| atom | x (Å) | y (Å) | z (Å) |
| --- | --- | --- | --- |
| C1 | -1.604 | 1.083 | -3.670 |
| O2 | -0.848 | 1.820 | -2.591 |
| C3 | -1.435 | 1.729 | -1.339 |
| O4 | -2.428 | 1.104 | -1.064 |
| C5 | -0.639 | 2.415 | -0.286 |
| B6 | 0.701 | 1.652 | -0.100 |
| C7 | 0.710 | 0.275 | 0.716 |
| C8 | -0.400 | -0.290 | 1.174 |
| C9 | -0.347 | -1.507 | 1.829 |
| C10 | 0.898 | -2.182 | 1.881 |
| N11 | 0.999 | -3.373 | 2.783 |
| C12 | 2.090 | -1.568 | 1.553 |
| C13 | 2.053 | -0.348 | 0.835 |
| H14 | -2.586 | 1.545 | -3.676 |
| H15 | -1.024 | 1.341 | -4.511 |
| H16 | -1.578 | 0.023 | -3.376 |
| H17 | -1.149 | 2.506 | 0.549 |
| H18 | -0.319 | 3.427 | -0.685 |
| H19 | 1.824 | 2.123 | -0.364 |
| H20 | -1.365 | 0.180 | 0.922 |
| H21 | -1.252 | -2.044 | 2.094 |
| H22 | 1.765 | -4.013 | 2.406 |
| H23 | 0.087 | -4.034 | 2.679 |
| H24 | 2.952 | -2.144 | 1.712 |
| H25 | 2.910 | 0.102 | 0.535 |

C=CCBCC(C)(C)C:

7.947 eV higher:
| atom | x (Å) | y (Å) | z (Å) |
| --- | --- | --- | --- |
| C1 | 0.304 | -2.583 | 2.060 |
| C2 | 0.980 | -2.821 | 0.997 |
| C3 | 0.345 | -2.700 | -0.577 |
| B4 | 0.575 | -1.126 | -0.686 |
| C5 | -0.570 | -0.195 | -0.453 |
| C6 | -0.529 | 1.276 | -0.486 |
| C7 | -1.896 | 2.060 | -0.455 |
| C8 | 0.505 | 1.597 | 0.866 |
| C9 | 0.393 | 1.970 | -1.468 |
| H10 | -0.706 | -2.311 | 1.955 |
| H11 | 0.672 | -2.371 | 3.182 |
| H12 | 2.020 | -2.692 | 0.990 |
| H13 | -0.557 | -3.018 | -0.364 |
| H14 | 1.071 | -3.272 | -0.961 |
| H15 | 1.737 | -0.617 | -0.889 |
| H16 | -1.035 | -0.340 | -1.705 |
| H17 | -1.459 | -0.708 | 0.095 |
| H18 | -2.356 | 1.936 | -1.123 |
| H19 | -2.428 | 1.762 | 0.595 |
| H20 | -1.632 | 3.077 | -0.095 |
| H21 | 0.423 | 2.513 | 1.094 |
| H22 | 1.427 | 1.079 | 1.108 |
| H23 | -0.178 | 1.076 | 1.688 |
| H24 | 1.520 | 1.545 | -1.485 |
| H25 | 0.566 | 3.120 | -1.301 |
| H26 | -0.018 | 1.815 | -2.298 |

Relaxed:
| atom | x (Å) | y (Å) | z (Å) |
| --- | --- | --- | --- |
| C1 | 0.244 | -2.484 | 2.049 |
| C2 | 0.983 | -2.715 | 0.959 |
| C3 | 0.450 | -2.662 | -0.451 |
| B4 | 0.645 | -1.124 | -0.694 |
| C5 | -0.578 | -0.151 | -0.636 |
| C6 | -0.344 | 1.341 | -0.359 |
| C7 | -1.692 | 2.056 | -0.289 |
| C8 | 0.380 | 1.506 | 0.975 |
| C9 | 0.489 | 1.965 | -1.476 |
| H10 | -0.821 | -2.304 | 1.977 |
| H11 | 0.683 | -2.487 | 3.035 |
| H12 | 2.048 | -2.870 | 1.072 |
| H13 | -0.591 | -2.979 | -0.479 |
| H14 | 1.049 | -3.298 | -1.100 |
| H15 | 1.759 | -0.727 | -0.872 |
| H16 | -1.058 | -0.261 | -1.623 |
| H17 | -1.322 | -0.545 | 0.067 |
| H18 | -2.238 | 1.949 | -1.228 |
| H19 | -2.310 | 1.638 | 0.508 |
| H20 | -1.562 | 3.121 | -0.093 |
| H21 | 0.523 | 2.562 | 1.209 |
| H22 | 1.360 | 1.029 | 0.949 |
| H23 | -0.192 | 1.053 | 1.786 |
| H24 | 1.462 | 1.483 | -1.562 |
| H25 | 0.654 | 3.026 | -1.283 |
| H26 | -0.022 | 1.874 | -2.436 |

C#CCNC(=O)CC(F)F:

Relaxed:
| atom | x (Å) | y (Å) | z (Å) |
| --- | --- | --- | --- |
| C1 | 0.038 | -0.213 | -4.059 |
| C2 | -0.427 | 0.074 | -2.986 |
| C3 | -0.969 | 0.407 | -1.673 |
| N4 | 0.040 | 0.195 | -0.649 |
| C5 | -0.220 | 0.539 | 0.631 |
| O6 | -1.258 | 1.084 | 0.965 |
| C7 | 0.861 | 0.217 | 1.641 |
| C8 | 0.286 | -0.648 | 2.731 |
| F9 | -0.025 | -1.872 | 2.221 |
| F10 | 1.218 | -0.846 | 3.698 |
| H11 | 0.437 | -0.461 | -5.011 |
| H12 | -1.287 | 1.449 | -1.644 |
| H13 | -1.851 | -0.200 | -1.464 |
| H14 | 0.853 | -0.347 | -0.876 |
| H15 | 1.197 | 1.152 | 2.087 |
| H16 | 1.717 | -0.297 | 1.206 |
| H17 | -0.610 | -0.231 | 3.184 |

10.648 eV higher:
| atom | x (Å) | y (Å) | z (Å) |
| --- | --- | --- | --- |
| C1 | 0.096 | -0.331 | -4.076 |
| C2 | -0.556 | 0.293 | -2.895 |
| C3 | -0.874 | 0.474 | -1.675 |
| N4 | -0.156 | 0.083 | -0.661 |
| C5 | -0.236 | 0.570 | 0.580 |
| O6 | -1.341 | 0.908 | 0.985 |
| C7 | 1.056 | 0.092 | 1.647 |
| C8 | 0.166 | -0.764 | 2.710 |
| F9 | -0.035 | -1.881 | 2.191 |
| F10 | 1.185 | -0.903 | 3.553 |
| H11 | 0.482 | -0.387 | -4.995 |
| H12 | -1.271 | 1.406 | -1.539 |
| H13 | -1.720 | -0.254 | -1.380 |
| H14 | 0.849 | -0.201 | -0.835 |
| H15 | 1.260 | 1.245 | 2.099 |
| H16 | 1.689 | -0.197 | 1.346 |
| H17 | -0.578 | -0.081 | 3.182 |

C=C[C@H](Cc1ccccc1)N/C=C/CC:

10.152 eV higher:
| atom | x (Å) | y (Å) | z (Å) |
| --- | --- | --- | --- |
| C1 | 3.749 | 0.636 | 0.159 |
| C2 | 2.867 | -0.173 | -0.390 |
| C3 | 1.709 | -0.417 | 0.116 |
| C4 | 1.217 | -1.901 | 0.197 |
| C5 | -0.027 | -2.291 | 0.729 |
| C6 | -1.028 | -2.932 | -0.205 |
| C7 | -2.209 | -3.184 | 0.200 |
| C8 | -2.582 | -2.973 | 1.615 |
| C9 | -1.607 | -2.390 | 2.544 |
| C10 | -0.306 | -2.055 | 2.135 |
| N11 | 0.533 | 0.112 | -1.027 |
| C12 | 0.277 | 1.256 | -1.207 |
| C13 | -0.716 | 2.026 | -1.358 |
| C14 | -0.704 | 3.702 | -1.700 |
| C15 | -1.529 | 4.313 | -0.690 |
| H16 | 3.477 | 1.053 | 1.098 |
| H17 | 4.726 | 0.777 | -0.012 |
| H18 | 3.152 | -0.438 | -1.510 |
| H19 | 1.386 | -0.055 | 1.049 |
| H20 | 1.617 | -2.526 | -0.516 |
| H21 | 2.273 | -2.337 | 1.079 |
| H22 | -0.724 | -3.021 | -1.096 |
| H23 | -2.837 | -3.506 | -0.371 |
| H24 | -3.503 | -3.148 | 2.163 |
| H25 | -1.979 | -2.165 | 3.511 |
| H26 | 0.430 | -1.657 | 2.681 |
| H27 | -0.360 | -0.534 | -0.810 |
| H28 | 1.275 | 1.852 | -1.158 |
| H29 | -1.607 | 1.454 | -1.376 |
| H30 | 0.141 | 3.961 | -1.740 |
| H31 | -1.242 | 3.603 | -2.653 |
| H32 | -1.185 | 4.114 | 0.419 |
| H33 | -2.559 | 3.904 | -0.541 |
| H34 | -1.697 | 5.391 | -0.946 |

Relaxed:
| atom | x (Å) | y (Å) | z (Å) |
| --- | --- | --- | --- |
| C1 | 3.780 | 0.575 | 0.287 |
| C2 | 2.901 | -0.128 | -0.423 |
| C3 | 1.510 | -0.443 | 0.036 |
| C4 | 1.355 | -1.957 | 0.232 |
| C5 | -0.019 | -2.336 | 0.714 |
| C6 | -0.969 | -2.867 | -0.158 |
| C7 | -2.252 | -3.172 | 0.286 |
| C8 | -2.602 | -2.952 | 1.613 |
| C9 | -1.661 | -2.426 | 2.493 |
| C10 | -0.382 | -2.120 | 2.045 |
| N11 | 0.543 | -0.001 | -0.964 |
| C12 | 0.427 | 1.380 | -1.157 |
| C13 | -0.715 | 2.037 | -1.386 |
| C14 | -0.784 | 3.503 | -1.681 |
| C15 | -1.625 | 4.264 | -0.660 |
| H16 | 3.514 | 0.991 | 1.251 |
| H17 | 4.783 | 0.753 | -0.073 |
| H18 | 3.171 | -0.526 | -1.395 |
| H19 | 1.340 | 0.049 | 1.004 |
| H20 | 1.568 | -2.450 | -0.718 |
| H21 | 2.107 | -2.280 | 0.952 |
| H22 | -0.699 | -3.042 | -1.191 |
| H23 | -2.976 | -3.584 | -0.404 |
| H24 | -3.597 | -3.191 | 1.960 |
| H25 | -1.924 | -2.258 | 3.528 |
| H26 | 0.347 | -1.716 | 2.736 |
| H27 | -0.360 | -0.433 | -0.816 |
| H28 | 1.374 | 1.908 | -1.163 |
| H29 | -1.654 | 1.489 | -1.365 |
| H30 | 0.229 | 3.910 | -1.707 |
| H31 | -1.207 | 3.661 | -2.677 |
| H32 | -1.192 | 4.173 | 0.336 |
| H33 | -2.638 | 3.863 | -0.619 |
| H34 | -1.692 | 5.322 | -0.910 |